Conformers, computed (isolated molecules, atoms numbered as in the SMILES, hydrogens last, ±0.004 eV):

CP(C)[C@H]1NC(=O)[C@@H]1C#N:

conformer,shape,ΔE (eV)
1,C1-P2-C4-N5 77°,0.000
2,C1-P2-C4-N5 60°,0.002
3,C1-P2-C4-N5 -66°,0.003

O=C(Nc1nc(Cl)c2snnc2n1)[C@](F)(Br)CCO:

conformer,shape,ΔE (eV)
1,O1-C2-N3-C4 0°; C2-N3-C4-N5 -3°; O1-C2-C14-F15 -171°; C2-C14-C17-C18 62°; C14-C17-C18-O19 -83°; hydrogen bond O19-H···O1 1.90 Å,0.000
2,O1-C2-N3-C4 3°; C2-N3-C4-N5 -13°; O1-C2-C14-F15 -170°; C2-C14-C17-C18 -77°; C14-C17-C18-O19 55°,0.040
3,O1-C2-N3-C4 -2°; C2-N3-C4-N5 -5°; O1-C2-C14-F15 -158°; C2-C14-C17-C18 -68°; C14-C17-C18-O19 -80°,0.057
4,O1-C2-N3-C4 -3°; C2-N3-C4-N5 -177°; O1-C2-C14-F15 -155°; C2-C14-C17-C18 -67°; C14-C17-C18-O19 -79°,0.059
5,O1-C2-N3-C4 -4°; C2-N3-C4-N5 5°; O1-C2-C14-F15 -156°; C2-C14-C17-C18 -63°; C14-C17-C18-O19 -177°,0.081

C=CO[C@H](/C=C\N(C)C)c1ccc(C#N)cc1:

conformer,shape,ΔE (eV)
1,C1-C2-O3-C4 3°; C2-O3-C4-C5 -77°; O3-C4-C5-C6 154°; C5-C6-N7-C8 -16°; O3-C4-C10-C11 -32°,0.000
2,C1-C2-O3-C4 -1°; C2-O3-C4-C5 -78°; O3-C4-C5-C6 128°; C5-C6-N7-C8 -150°; O3-C4-C10-C11 54°,0.015
3,C1-C2-O3-C4 1°; C2-O3-C4-C5 -73°; O3-C4-C5-C6 -68°; C5-C6-N7-C8 -3°; O3-C4-C10-C11 157°,0.036
4,C1-C2-O3-C4 3°; C2-O3-C4-C5 -75°; O3-C4-C5-C6 159°; C5-C6-N7-C8 -61°; O3-C4-C10-C11 -160°,0.096